**Geometry, calculated (gas phase, Å, at the energy minimum)**

31
C13H14O4
C -0.467 -0.160 -1.077
H 1.430 1.879 4.070
H 2.148 0.673 -0.672
O 3.920 2.342 3.057
H -1.521 -0.074 -3.677
O -2.701 -0.965 -1.001
C -4.401 -3.347 -3.587
H 4.735 3.077 4.736
H -4.700 -2.990 -4.568
C 1.599 1.622 3.036
H 3.011 3.464 4.548
H 3.992 1.635 0.645
C 3.021 1.475 1.089
H -4.438 -4.430 -3.541
C -1.702 -0.734 -1.646
H -0.794 -1.662 -3.349
H 3.511 1.822 5.024
C 2.836 1.823 2.433
H -5.087 -2.928 -2.852
C -3.021 -2.880 -3.252
C 1.980 0.939 0.362
O -2.158 -3.537 -2.733
H 0.376 -0.021 -1.743
H -0.401 0.918 2.759
H -1.314 -0.007 0.802
O -2.850 -1.585 -3.606
C 0.559 1.076 2.287
C -0.411 0.167 0.224
C 0.721 0.728 0.948
C 3.771 2.693 4.421
C -1.645 -1.013 -3.139

Structure: COc1ccc(/C=C/C(=O)COC(C)=O)cc1

30
C12H18
C -0.087 -1.288 2.590
C -1.636 1.624 -0.950
C 0.499 -0.167 1.765
H -1.204 1.783 1.202
H 2.542 -0.812 -1.219
H -1.192 -2.097 -1.587
H -0.994 -1.745 2.221
H 0.822 2.849 -0.523
H -1.497 3.198 -2.487
H -1.725 0.785 -1.645
H 0.676 4.073 -1.904
H 0.229 -0.064 -1.650
C 1.049 -2.499 -1.546
H 1.999 -1.683 0.233
H -0.499 -2.531 -0.008
C 0.331 -0.643 -0.732
H 1.381 -3.513 -1.338
C 1.711 -1.346 -0.762
H -2.662 1.928 -0.729
C -0.968 1.196 0.322
H 1.093 -2.321 -2.619
C 0.248 3.255 -1.344
C -0.094 0.187 0.446
C -0.951 2.765 -1.656
H 0.588 -1.954 3.105
H -1.166 0.597 3.021
H 1.580 -0.111 1.797
H 0.421 0.440 3.895
C -0.303 -2.042 -0.961
C -0.191 0.137 3.060

Structure: C=CC/C=C(\C1CCC1)C1CC1

26
C10H11BrF3N
C -0.773 -2.098 1.280
H 2.437 3.668 -0.942
H -1.765 1.605 -1.587
C -0.767 1.171 -1.510
C -1.413 0.143 0.698
C -0.794 0.014 -0.548
H -0.488 0.818 -2.501
H -0.134 2.684 -0.109
C 0.197 2.273 -1.067
C -0.169 -1.191 -0.862
H -1.906 1.071 0.956
C -0.157 -2.246 0.045
H 0.335 -3.174 -0.207
C -1.407 -0.903 1.609
F -0.709 -2.815 3.518
H 0.188 3.087 -1.794
C 1.624 1.822 -0.850
H -1.886 -0.792 2.571
F 0.191 -4.105 2.045
H 0.322 -1.301 -1.819
H 1.687 0.944 -0.215
F -1.949 -3.934 2.165
H 3.380 2.561 -0.173
N 2.430 2.856 -0.342
C -0.805 -3.238 2.252
Br 2.331 1.081 -2.611

Structure: N[C@H](Br)CCc1ccc(C(F)(F)F)cc1

18
C3H9O5P
O 1.065 1.318 0.544
O -0.778 -2.469 1.274
O -1.247 0.201 0.546
H 0.533 3.036 -0.491
P 0.121 0.186 0.019
H 0.426 -1.205 2.358
O 0.907 -1.132 0.354
H -0.339 -1.550 -2.190
H 1.179 -2.666 1.642
H -0.404 2.716 0.993
C -0.589 -0.504 -2.353
H -1.416 -1.746 1.196
C 0.579 2.670 0.532
C 0.444 -1.883 1.504
H -1.635 -0.329 -2.114
H -0.384 -0.230 -3.381
O 0.247 0.332 -1.537
H 1.291 3.255 1.103

Structure: COP(=O)(OC)OCO

23
C8H13NS
H -2.110 -1.228 0.994
C 0.000 1.091 -0.193
C 0.022 -1.261 0.732
H -1.570 1.446 -1.627
S 1.201 0.807 -1.531
H -2.120 1.179 0.023
C -1.407 0.842 -0.735
H 0.736 -1.576 -0.033
H 2.994 0.988 0.092
H -1.543 -2.547 -0.018
H -1.005 -0.963 -1.843
H -2.682 -0.775 -1.368
H 0.098 2.142 0.087
C 2.667 1.540 -0.786
C -1.655 -0.634 -1.029
C -1.400 -1.491 0.206
H 3.453 1.496 -1.536
C 0.262 0.222 1.036
N 0.449 -2.692 2.885
C 0.270 -2.067 1.928
H -0.420 0.532 1.833
H 2.486 2.581 -0.526
H 1.275 0.368 1.409

Structure: CS[C@H]1CCC[C@H](C#N)C1

34
C15H18O
H 1.011 6.475 3.763
C -0.849 -1.324 -0.269
C 0.288 0.320 1.150
C 1.037 5.389 3.775
O 2.373 5.013 4.025
H -1.480 -1.569 0.579
H 0.680 5.008 2.815
H 0.374 5.021 4.564
C 2.333 2.914 2.809
H 0.319 -1.093 -2.760
H 0.749 -0.100 -0.916
H 2.985 3.220 1.998
C -0.733 -2.611 -3.822
H 0.754 1.678 3.418
H -1.160 -5.071 -5.270
C 1.409 1.965 2.599
C -2.003 -4.427 -5.021
C -2.098 -3.075 -1.467
H -2.639 -3.261 -0.548
H -3.153 -4.591 -2.552
H -0.197 -2.420 -4.742
H 3.542 3.456 4.485
H -0.360 0.045 1.977
H -2.191 -3.786 -5.883
H 1.830 3.199 4.862
H -2.876 -5.059 -4.871
C -1.118 -2.080 -1.489
C -0.441 -1.860 -2.697
C 0.092 -0.375 -0.098
C 2.527 3.607 4.120
H 1.873 1.553 0.520
C -1.711 -3.611 -3.795
C 1.221 1.276 1.342
C -2.388 -3.827 -2.600

Structure: COC/C=C/C=C/C=C/c1ccc(C)cc1